## Tautomers (computed, gas phase, 298.15 K, ±1.9 kJ/mol)

{"tautomer_a": "CCc1csc(C(N)=O)n1", "tautomer_b": "CCc1csc(C(=N)O)n1", "delta_h_a_to_b_kj_per_mol": 51, "delta_g_a_to_b_kj_per_mol": 54}
{"tautomer_a": "CC(C)c1ccc(Cl)cn1", "tautomer_b": "CC(C)=C1C=CC(Cl)=CN1", "delta_h_a_to_b_kj_per_mol": 99, "delta_g_a_to_b_kj_per_mol": 95}